## Computed conformers (gas phase, atoms numbered as in the SMILES, hydrogens last, machine-learned potential, ±0.004 eV)

### Cc1ccc([C@@H](N[C@H]2CO2)C(=O)O)cc1

| conformer | shape | relative energy (eV) |
| --- | --- | --- |
| 1 | C4-C5-C6-N7 131°; C5-C6-N7-C8 -76°; C6-N7-C8-C9 -142°; C5-C6-C11-O12 -129°; C6-C11-O13-H26 178° | 0.000 |
| 2 | C4-C5-C6-N7 164°; C5-C6-N7-C8 -145°; C6-N7-C8-C9 -137°; C5-C6-C11-O12 -96°; C6-C11-O13-H26 -177° | 0.061 |
| 3 | C4-C5-C6-N7 6°; C5-C6-N7-C8 -163°; C6-N7-C8-C9 -144°; C5-C6-C11-O12 97°; C6-C11-O13-H26 -180° | 0.076 |
| 4 | C4-C5-C6-N7 130°; C5-C6-N7-C8 -67°; C6-N7-C8-C9 -142°; C5-C6-C11-O12 22°; C6-C11-O13-H26 -177° | 0.089 |
| 5 | C4-C5-C6-N7 -68°; C5-C6-N7-C8 -50°; C6-N7-C8-C9 -146°; C5-C6-C11-O12 -94°; C6-C11-O13-H26 -176° | 0.096 |

### Cc1ccc([C@@H](NCCl)C(=O)O)cc1

| conformer | shape | relative energy (eV) |
| --- | --- | --- |
| 1 | C4-C5-C6-N7 -50°; C5-C6-N7-C8 -72°; C6-N7-C8-Cl9 -62°; C5-C6-C10-O11 -130°; C6-C10-O12-H24 178° | 0.000 |
| 2 | C4-C5-C6-N7 127°; C5-C6-N7-C8 -175°; C6-N7-C8-Cl9 60°; C5-C6-C10-O11 -107°; C6-C10-O12-H24 -178° | 0.062 |
| 3 | C4-C5-C6-N7 -51°; C5-C6-N7-C8 -174°; C6-N7-C8-Cl9 60°; C5-C6-C10-O11 -105°; C6-C10-O12-H24 -178° | 0.062 |
| 4 | C4-C5-C6-N7 132°; C5-C6-N7-C8 -70°; C6-N7-C8-Cl9 -61°; C5-C6-C10-O11 -147°; C6-C10-O12-H24 -9° | 0.085 |
| 5 | C4-C5-C6-N7 121°; C5-C6-N7-C8 -60°; C6-N7-C8-Cl9 -61°; C5-C6-C10-O11 15°; C6-C10-O12-H24 -178° | 0.087 |

### Cc1ccc([C@@H](NF)C(=O)O)cc1

| conformer | shape | relative energy (eV) |
| --- | --- | --- |
| 1 | C4-C5-C6-N7 102°; C5-C6-N7-F8 -179°; C5-C6-C9-O10 -86°; C6-C9-O11-H21 -177° | 0.000 |
| 2 | C4-C5-C6-N7 111°; C5-C6-N7-F8 -161°; C5-C6-C9-O10 79°; C6-C9-O11-H21 -6° | 0.080 |
| 3 | C4-C5-C6-N7 110°; C5-C6-N7-F8 -52°; C5-C6-C9-O10 -89°; C6-C9-O11-H21 -176° | 0.085 |
| 4 | C4-C5-C6-N7 121°; C5-C6-N7-F8 -169°; C5-C6-C9-O10 -87°; C6-C9-O11-H21 -176° | 0.092 |
| 5 | C4-C5-C6-N7 -42°; C5-C6-N7-F8 -81°; C5-C6-C9-O10 -138°; C6-C9-O11-H21 177° | 0.103 |

### Cc1ccc(N[C@@H](CCl)C(=O)O)cc1

| conformer | shape | relative energy (eV) |
| --- | --- | --- |
| 1 | C4-C5-N6-C7 -154°; C5-N6-C7-C8 155°; N6-C7-C8-Cl9 -61°; N6-C7-C10-O11 165°; C7-C10-O12-H24 5° | 0.000 |
| 2 | C4-C5-N6-C7 31°; C5-N6-C7-C8 56°; N6-C7-C8-Cl9 63°; N6-C7-C10-O11 -11°; C7-C10-O12-H24 177° | 0.026 |
| 3 | C4-C5-N6-C7 138°; C5-N6-C7-C8 -44°; N6-C7-C8-Cl9 -61°; N6-C7-C10-O11 -157°; C7-C10-O12-H24 -7° | 0.030 |
| 4 | C4-C5-N6-C7 162°; C5-N6-C7-C8 174°; N6-C7-C8-Cl9 61°; N6-C7-C10-O11 163°; C7-C10-O12-H24 -179° | 0.040 |
| 5 | C4-C5-N6-C7 -153°; C5-N6-C7-C8 60°; N6-C7-C8-Cl9 61°; N6-C7-C10-O11 172°; C7-C10-O12-H24 -177° | 0.075 |

### Cc1ccc(N[C@@H](CO)C(=O)O)cc1

| conformer | shape | relative energy (eV) |
| --- | --- | --- |
| 1 | C4-C5-N6-C7 159°; C5-N6-C7-C8 95°; N6-C7-C8-O9 59°; C7-C8-O9-H24 -52°; N6-C7-C10-O11 3°; hydrogen bond N6-H···O11 2.14 Å | 0.000 |
| 2 | C4-C5-N6-C7 141°; C5-N6-C7-C8 120°; N6-C7-C8-O9 -54°; C7-C8-O9-H24 55°; N6-C7-C10-O11 -6°; hydrogen bond N6-H···O11 2.20 Å | 0.029 |
| 3 | C4-C5-N6-C7 142°; C5-N6-C7-C8 119°; N6-C7-C8-O9 -53°; C7-C8-O9-H24 56°; N6-C7-C10-O11 -6°; hydrogen bond N6-H···O11 2.19 Å | 0.030 |
| 4 | C4-C5-N6-C7 163°; C5-N6-C7-C8 90°; N6-C7-C8-O9 -160°; C7-C8-O9-H24 -62°; N6-C7-C10-O11 6° | 0.066 |
| 5 | C4-C5-N6-C7 -22°; C5-N6-C7-C8 -175°; N6-C7-C8-O9 51°; C7-C8-O9-H24 60°; N6-C7-C10-O11 134° | 0.076 |

### N#C[C@@H](NC(=O)O)C(=O)O

| conformer | shape | relative energy (eV) |
| --- | --- | --- |
| 1 | C2-C3-N4-C5 -158°; C3-N4-C5-O6 15°; N4-C5-O7-H13 -179°; C2-C3-C8-O9 -116°; C3-C8-O10-H14 -180° | 0.000 |
| 2 | C2-C3-N4-C5 -72°; C3-N4-C5-O6 174°; N4-C5-O7-H13 180°; C2-C3-C8-O9 -113°; C3-C8-O10-H14 -178° | 0.072 |
| 3 | C2-C3-N4-C5 -172°; C3-N4-C5-O6 12°; N4-C5-O7-H13 -179°; C2-C3-C8-O9 77°; C3-C8-O10-H14 180° | 0.074 |
| 4 | C2-C3-N4-C5 -156°; C3-N4-C5-O6 -7°; N4-C5-O7-H13 177°; C2-C3-C8-O9 -3°; C3-C8-O10-H14 1°; hydrogen bond O10-H···O6 1.79 Å | 0.084 |
| 5 | C2-C3-N4-C5 72°; C3-N4-C5-O6 -12°; N4-C5-O7-H13 179°; C2-C3-C8-O9 -155°; C3-C8-O10-H14 178° | 0.098 |

14
N#C[C@@H](NC(=O)O)C(=O)O conformer 1, 0.000 eV
N 0.08 0.20 3.27
C -0.12 0.14 2.14
C -0.34 0.04 0.69
N 0.60 0.86 -0.02
C 0.25 1.24 -1.28
O -0.86 1.16 -1.74
O 1.31 1.75 -1.93
C -0.27 -1.43 0.25
O 0.56 -1.87 -0.49
O -1.27 -2.13 0.81
H -1.34 0.40 0.46
H 1.58 0.70 0.14
H 0.99 2.01 -2.80
H -1.18 -3.05 0.51

14
N#C[C@@H](NC(=O)O)C(=O)O conformer 2, 0.072 eV
N -1.12 1.24 2.22
C -0.53 0.64 1.42
C 0.22 -0.10 0.39
N -0.24 0.16 -0.94
C -1.41 -0.32 -1.44
O -1.87 -0.04 -2.52
O -2.00 -1.17 -0.57
C 1.69 0.31 0.47
O 2.26 0.92 -0.39
O 2.24 -0.10 1.61
H 0.15 -1.16 0.63
H 0.25 0.84 -1.49
H -2.81 -1.45 -0.99
H 3.15 0.21 1.63

14
N#C[C@@H](NC(=O)O)C(=O)O conformer 3, 0.074 eV
N 1.58 -1.59 -2.50
C 1.08 -0.84 -1.78
C 0.45 0.09 -0.84
N -0.79 -0.48 -0.37
C -1.59 0.33 0.38
O -1.43 1.52 0.50
O -2.59 -0.37 0.94
C 1.47 0.45 0.26
O 2.35 1.23 0.09
O 1.24 -0.23 1.39
H 0.24 1.03 -1.35
H -0.83 -1.47 -0.19
H -3.11 0.27 1.44
H 1.92 0.05 2.02

14
N#C[C@@H](NC(=O)O)C(=O)O conformer 4, 0.084 eV
N 0.79 1.79 2.76
C 0.45 1.39 1.73
C 0.07 0.82 0.43
N 0.45 -0.58 0.40
C 0.66 -1.20 -0.77
O 0.43 -0.69 -1.86
O 1.15 -2.43 -0.61
C -1.43 1.04 0.15
O -2.17 1.55 0.94
O -1.82 0.62 -1.05
H 0.64 1.34 -0.35
H 0.63 -1.07 1.26
H 1.22 -2.82 -1.49
H -1.07 0.24 -1.54